**Reaction enthalpies from bond strengths, computed (isolated molecules, 298.15 K, bond dissociation enthalpies in kJ/mol, ±2 kJ/mol)**

CC(C)COC(=O)CC(C)(C)C + methane (C) → CC(C)(C)COC(=O)CC(C)(C)C + hydrogen ([H][H]): ΔH 41.6 kJ/mol
  broken: C-H in CC(C)COC(=O)CC(C)(C)C 408.9, C-H in methane (C) 438.0
  formed: C-C in CC(C)(C)COC(=O)CC(C)(C)C 369.9, H-H in hydrogen ([H][H]) 435.4

CC(C)(C)C1COC1=O + methane (C) → CC1COC1=O + isobutane (CC(C)C): ΔH 23.8 kJ/mol
  broken: C-C in CC(C)(C)C1COC1=O 368.3, C-H in methane (C) 438.0
  formed: C-C in CC1COC1=O 377.6, C-H in isobutane (CC(C)C) 404.9

CC1CC2CCCC1C2 + hydrogen peroxide (OO) → water (O) + OCC1CC2CCCC1C2: ΔH -258.9 kJ/mol
  broken: H-C in CC1CC2CCCC1C2 424.6, O-O in hydrogen peroxide (OO) 209.5
  formed: H-O in water (O) 496.4, C-O in OCC1CC2CCCC1C2 396.6